# Computed conformers of Cc1ccc(CC(=O)NCCC(=O)O)cc1 (isolated molecules, atoms numbered as in the SMILES, hydrogens last, from a machine-learned potential, ±0.004 eV)

conformer: shape, ΔE (eV)
1: C4-C5-C6-C7 63°; C5-C6-C7-O8 -101°; C6-C7-N9-C10 -159°; C7-N9-C10-C11 73°; N9-C10-C11-C12 60°, 0.000
2: C4-C5-C6-C7 65°; C5-C6-C7-O8 -118°; C6-C7-N9-C10 -163°; C7-N9-C10-C11 73°; N9-C10-C11-C12 61°, 0.001
3: C4-C5-C6-C7 82°; C5-C6-C7-O8 175°; C6-C7-N9-C10 -174°; C7-N9-C10-C11 78°; N9-C10-C11-C12 65°, 0.001
4: C4-C5-C6-C7 81°; C5-C6-C7-O8 172°; C6-C7-N9-C10 -173°; C7-N9-C10-C11 76°; N9-C10-C11-C12 64°, 0.004
5: C4-C5-C6-C7 88°; C5-C6-C7-O8 178°; C6-C7-N9-C10 179°; C7-N9-C10-C11 73°; N9-C10-C11-C12 176°, 0.084